**Reaction enthalpies from bond strengths, calculated (isolated molecules, 298.15 K, bond dissociation enthalpies in kJ/mol, from a machine-learned potential, ±2 kJ/mol)**

COCC=COCC=O + [H][H] (hydrogen) → C=COCC=O + COC (dimethyl ether); broken C-C in COCC=COCC=O 410.8, H-H in [H][H] (hydrogen) 435.4; formed C-H in C=COCC=O 472.2, C-H in COC (dimethyl ether) 402.0; ΔH 846.2 - 874.2 = -28.0 kJ/mol

O=Cc1cnc(C=O)nc1 + ClCl (chlorine) → O=Cc1ncc(Cl)cn1 + O=CCl; broken C-C in O=Cc1cnc(C=O)nc1 409.1, Cl-Cl in ClCl (chlorine) 242.0; formed C-Cl in O=Cc1ncc(Cl)cn1 404.7, C-Cl in O=CCl 347.1; ΔH 651.1 - 751.8 = -100.7 kJ/mol

O=C1OC([N+](=O)[O-])CC1F + Br (hydrogen bromide) → O=C1OC([N+](=O)[O-])CC1Br + F (hydrogen fluoride); broken C-F in O=C1OC([N+](=O)[O-])CC1F 430.5, Br-H in Br (hydrogen bromide) 364.7; formed C-Br in O=C1OC([N+](=O)[O-])CC1Br 255.4, F-H in F (hydrogen fluoride) 570.3; ΔH 795.2 - 825.7 = -30.5 kJ/mol